Bonds broken and formed, computed (gas phase, 298.15 K, bond dissociation enthalpies in kJ/mol, ±2 kJ/mol):

N#CCCCN=O + bromine, BrBr -> N#CCBr + O=NCCBr; broken C-C in N#CCCCN=O 340.1, Br-Br in bromine, BrBr 192.5; formed C-Br in N#CCBr 242.7, C-Br in O=NCCBr 285.9; ΔH 532.6 - 528.6 = 4.0 kJ/mol

N#Cc1ccc(CCN=O)cc1 + chlorine, ClCl -> N#Cc1ccc(CCN=O)cc1Cl + hydrogen chloride, Cl; broken C-H in N#Cc1ccc(CCN=O)cc1 479.0, Cl-Cl in chlorine, ClCl 242.0; formed C-Cl in N#Cc1ccc(CCN=O)cc1Cl 403.9, H-Cl in hydrogen chloride, Cl 431.1; ΔH 721.0 - 835.0 = -114.0 kJ/mol

NC(=O)CC(CCO)N=O + hydrogen fluoride, F -> NF + O=CCC(CCO)N=O; broken N-C in NC(=O)CC(CCO)N=O 421.6, F-H in hydrogen fluoride, F 570.3; formed N-F in NF 291.8, C-H in O=CCC(CCO)N=O 380.5; ΔH 991.9 - 672.3 = 319.6 kJ/mol

NC(=O)CCN=O + hydrogen, [H][H] -> acetamide, CC(N)=O + CN=O; broken C-C in NC(=O)CCN=O 243.1, H-H in hydrogen, [H][H] 435.4; formed C-H in acetamide, CC(N)=O 412.2, C-H in CN=O 299.2; ΔH 678.5 - 711.4 = -32.9 kJ/mol

NCC(CC(F)F)N=O + chloromethane, CCl -> CC(CN)N=O + FC(F)CCl; broken C-C in NCC(CC(F)F)N=O 254.2, C-Cl in chloromethane, CCl 349.7; formed C-C in CC(CN)N=O 250.9, C-Cl in FC(F)CCl 350.5; ΔH 603.9 - 601.4 = 2.5 kJ/mol

Nc1ccc(C(CCC(=O)O)N=O)cc1 + hydrogen peroxide, OO -> Nc1ccc(C(CCO)N=O)cc1 + O=C(O)O; broken C-C in Nc1ccc(C(CCC(=O)O)N=O)cc1 391.5, O-O in hydrogen peroxide, OO 209.5; formed C-O in Nc1ccc(C(CCO)N=O)cc1 395.1, C-O in O=C(O)O 465.2; ΔH 601.0 - 860.3 = -259.3 kJ/mol